Calculated geometry and vibrations (gas phase, Å, at the energy minimum):

O=C(/C=C/CO)OCc1ccc([N+](=O)[O-])cc1, C11H11NO5:

28
C11H11NO5
O 0.336 -0.674 2.044
C -0.756 -0.676 1.529
C -1.940 0.062 2.007
C -1.860 0.809 3.108
C -2.991 1.600 3.679
O -4.167 1.579 2.900
O -1.053 -1.379 0.416
C 0.039 -2.126 -0.152
C 0.856 -1.268 -1.074
C 0.446 -1.090 -2.396
C 1.175 -0.288 -3.263
C 2.319 0.328 -2.781
N 3.103 1.171 -3.694
O 4.114 1.697 -3.252
O 2.695 1.295 -4.839
C 2.754 0.173 -1.474
C 2.011 -0.631 -0.620
H -2.858 -0.039 1.447
H -0.913 0.854 3.636
H -3.262 1.183 4.650
H -2.653 2.625 3.863
H -3.999 2.067 2.092
H 0.649 -2.533 0.651
H -0.440 -2.932 -0.700
H -0.448 -1.584 -2.750
H 0.878 -0.140 -4.289
H 3.651 0.674 -1.146
H 2.315 -0.757 0.409

Harmonic vibrations (cm^-1): 16, 23, 44, 56, 70, 97, 112, 150, 191, 229, 236, 249, 296, 300, 312, 382, 403, 418, 452, 528, 555, 596, 641, 649, 693, 713, 751, 769, 822, 848, 854, 872, 889, 928, 939, 981, 988, 1002, 1012, 1026, 1037, 1048, 1124, 1133, 1134, 1188, 1198, 1219, 1243, 1288, 1306, 1328, 1339, 1351, 1387, 1392, 1410, 1419, 1451, 1492, 1498, 1536, 1587, 1652, 1657, 1714, 1776, 3014, 3080, 3090, 3151, 3165, 3188, 3209, 3216, 3235, 3236, 3842
Zero-point energy: 5.791 eV
Entropy at 298.15 K (vibrations below 60 cm^-1 counted as 60): 538.9 J/(mol K)
Rotational constants (GHz): 0.926, 0.172, 0.164

O=C(/C=C/Cc1ccccc1)OCC1CCC1, C15H18O2:

35
C15H18O2
O 1.373 1.258 1.893
C 0.708 0.466 1.270
C -0.694 0.660 0.847
C -1.328 1.797 1.140
C -2.745 2.126 0.775
C -3.464 1.036 0.030
C -3.410 0.969 -1.361
C -4.039 -0.064 -2.047
C -4.732 -1.046 -1.347
C -4.793 -0.987 0.041
C -4.162 0.048 0.723
O 1.159 -0.736 0.866
C 2.526 -1.031 1.205
C 3.484 -0.387 0.240
C 4.959 -0.846 0.297
C 4.994 -0.753 -1.245
C 3.452 -0.832 -1.239
H -1.167 -0.144 0.301
H -0.776 2.551 1.691
H -2.741 3.044 0.182
H -3.286 2.368 1.693
H -2.869 1.730 -1.908
H -3.990 -0.102 -3.126
H -5.223 -1.848 -1.879
H -5.331 -1.745 0.593
H -4.209 0.089 1.804
H 2.719 -0.710 2.228
H 2.593 -2.116 1.141
H 3.418 0.698 0.320
H 5.659 -0.242 0.868
H 5.028 -1.883 0.629
H 5.336 0.228 -1.570
H 5.543 -1.518 -1.788
H 2.902 -0.216 -1.945
H 3.107 -1.863 -1.322

Harmonic vibrations (cm^-1): 20, 24, 34, 46, 56, 75, 135, 140, 160, 195, 223, 243, 317, 335, 343, 410, 418, 436, 495, 528, 618, 629, 633, 691, 711, 741, 770, 771, 799, 822, 846, 860, 902, 916, 931, 938, 952, 954, 976, 988, 991, 1000, 1006, 1017, 1021, 1047, 1052, 1079, 1100, 1138, 1172, 1194, 1198, 1201, 1205, 1206, 1233, 1248, 1259, 1267, 1277, 1293, 1306, 1326, 1334, 1338, 1363, 1369, 1382, 1425, 1475, 1484, 1488, 1489, 1494, 1519, 1535, 1634, 1655, 1707, 1773, 3026, 3051, 3056, 3062, 3065, 3071, 3084, 3117, 3122, 3125, 3136, 3160, 3171, 3172, 3187, 3197, 3204, 3208
Zero-point energy: 8.096 eV
Entropy at 298.15 K (vibrations below 60 cm^-1 counted as 60): 543.2 J/(mol K)
Rotational constants (GHz): 0.924, 0.179, 0.165

O=C(/C=C/Cc1ccccc1)OCCO, C12H14O3:

29
C12H14O3
O 1.464 2.100 -0.646
C 1.184 0.984 -1.030
C 0.148 0.158 -0.387
C -0.175 -1.070 -0.801
C -1.217 -1.949 -0.171
C -1.909 -1.348 1.019
C -1.375 -1.496 2.298
C -1.991 -0.908 3.397
C -3.153 -0.161 3.227
C -3.693 -0.008 1.955
C -3.073 -0.598 0.859
O 1.783 0.387 -2.066
C 2.738 1.171 -2.812
C 4.050 1.406 -2.083
O 4.105 2.615 -1.365
H -0.333 0.624 0.460
H 0.346 -1.482 -1.656
H -1.950 -2.210 -0.939
H -0.737 -2.891 0.112
H -0.470 -2.074 2.432
H -1.566 -1.032 4.383
H -3.634 0.295 4.080
H -4.597 0.569 1.816
H -3.495 -0.475 -0.130
H 2.903 0.574 -3.705
H 2.287 2.125 -3.085
H 4.847 1.455 -2.825
H 4.248 0.540 -1.440
H 3.265 2.699 -0.898

Harmonic vibrations (cm^-1): 23, 26, 42, 49, 72, 119, 171, 183, 189, 216, 280, 335, 359, 410, 422, 473, 497, 523, 566, 610, 629, 684, 711, 730, 770, 804, 828, 850, 860, 926, 938, 954, 968, 988, 1006, 1010, 1017, 1023, 1051, 1088, 1101, 1106, 1134, 1173, 1199, 1206, 1233, 1256, 1266, 1312, 1315, 1331, 1334, 1363, 1377, 1397, 1416, 1472, 1474, 1489, 1489, 1507, 1535, 1634, 1656, 1690, 1760, 3003, 3028, 3063, 3073, 3090, 3142, 3171, 3172, 3174, 3188, 3198, 3205, 3209, 3742
Zero-point energy: 6.514 eV
Entropy at 298.15 K (vibrations below 60 cm^-1 counted as 60): 507.5 J/(mol K)
Rotational constants (GHz): 1.462, 0.229, 0.216